Conformers (calculated, isolated molecules, atoms numbered as in the SMILES, hydrogens last, ±0.4 kJ/mol)

C=C[C@H](O/C=C/C1CCC1)C(C)C:

conformer: shape, ΔE (kJ/mol)
- 1: C1-C2-C3-O4 -132°; C2-C3-O4-C5 77°; C3-O4-C5-C6 1°; C5-C6-C7-C8 -128°; C2-C3-C11-C12 178°, 0.00
- 2: C1-C2-C3-O4 14°; C2-C3-O4-C5 80°; C3-O4-C5-C6 -7°; C5-C6-C7-C8 -129°; C2-C3-C11-C12 -55°, 1.28
- 3: C1-C2-C3-O4 -133°; C2-C3-O4-C5 157°; C3-O4-C5-C6 0°; C5-C6-C7-C8 -131°; C2-C3-C11-C12 52°, 8.87
- 4: C1-C2-C3-O4 -4°; C2-C3-O4-C5 124°; C3-O4-C5-C6 2°; C5-C6-C7-C8 -128°; C2-C3-C11-C12 63°, 8.98

C=C[C@H](O/C=C\C1CCC1)C(C)C:

- 1: C1-C2-C3-O4 8°; C2-C3-O4-C5 76°; C3-O4-C5-C6 -168°; C5-C6-C7-C8 130°; C2-C3-C11-C12 62°, 0.00
- 2: C1-C2-C3-O4 -128°; C2-C3-O4-C5 67°; C3-O4-C5-C6 171°; C5-C6-C7-C8 -127°; C2-C3-C11-C12 -68°, 0.25
- 3: C1-C2-C3-O4 -121°; C2-C3-O4-C5 71°; C3-O4-C5-C6 -177°; C5-C6-C7-C8 49°; C2-C3-C11-C12 -61°, 2.80
- 4: C1-C2-C3-O4 9°; C2-C3-O4-C5 77°; C3-O4-C5-C6 -175°; C5-C6-C7-C8 -54°; C2-C3-C11-C12 -177°, 3.37
- 5: C1-C2-C3-O4 -127°; C2-C3-O4-C5 72°; C3-O4-C5-C6 -180°; C5-C6-C7-C8 -165°; C2-C3-C11-C12 -175°, 3.99

CNC[C@H](NC#CC1(CO)CC1)C(F)(F)F:

- 1: C1-N2-C3-C4 178°; N2-C3-C4-N5 -62°; C3-C4-N5-C6 -51°; C7-C8-C9-O10 -60°; C8-C9-O10-H27 56°, 0.00
- 2: C1-N2-C3-C4 -175°; N2-C3-C4-N5 84°; C3-C4-N5-C6 -41°; C7-C8-C9-O10 61°; C8-C9-O10-H27 -54°; hydrogen bond O10-H···N2 2.03 Å, 3.48
- 3: C1-N2-C3-C4 174°; N2-C3-C4-N5 -56°; C3-C4-N5-C6 159°; C7-C8-C9-O10 62°; C8-C9-O10-H27 -50°; hydrogen bond N5-H···N2 2.23 Å, 6.46
- 4: C1-N2-C3-C4 174°; N2-C3-C4-N5 -56°; C3-C4-N5-C6 158°; C7-C8-C9-O10 179°; C8-C9-O10-H27 -80°; hydrogen bond N5-H···N2 2.25 Å, 8.87
- 5: C1-N2-C3-C4 173°; N2-C3-C4-N5 -158°; C3-C4-N5-C6 -49°; C7-C8-C9-O10 -59°; C8-C9-O10-H27 55°, 9.39

CC(C)C[C@H](F)C#N:

- 1: C1-C2-C4-C5 60°; C2-C4-C5-F6 179°, 0.00
- 2: C1-C2-C4-C5 175°; C2-C4-C5-F6 -59°, 0.13
- 3: C1-C2-C4-C5 174°; C2-C4-C5-F6 73°, 2.86
- 4: C1-C2-C4-C5 -173°; C2-C4-C5-F6 -74°, 4.35
- 5: C1-C2-C4-C5 174°; C2-C4-C5-F6 -160°, 5.65

18
CC(C)C[C@H](F)C#N conformer 1, 0.00 kJ/mol
C -1.10 -0.11 1.21
C -0.57 -0.28 -0.21
C -1.66 0.03 -1.23
C 0.65 0.60 -0.48
C 1.83 0.33 0.44
F 2.88 1.16 0.09
C 2.28 -1.07 0.34
N 2.59 -2.18 0.27
H -2.01 -0.69 1.35
H -0.39 -0.43 1.97
H -1.35 0.94 1.40
H -0.27 -1.33 -0.34
H -1.30 -0.11 -2.25
H -2.53 -0.61 -1.08
H -1.99 1.07 -1.13
H 0.99 0.47 -1.50
H 0.38 1.65 -0.35
H 1.58 0.54 1.48

18
CC(C)C[C@H](F)C#N conformer 2, 0.13 kJ/mol
C -1.51 -1.47 0.09
C -0.15 -0.79 0.22
C 0.80 -1.28 -0.87
C -0.35 0.72 0.17
C 0.93 1.51 0.40
F 1.46 1.19 1.64
C 0.68 2.96 0.36
N 0.45 4.09 0.30
H -1.40 -2.56 0.16
H -1.96 -1.24 -0.87
H -2.19 -1.15 0.88
H 0.28 -1.04 1.19
H 0.87 -2.37 -0.85
H 1.80 -0.88 -0.76
H 0.42 -1.00 -1.86
H -1.07 1.03 0.93
H -0.75 1.01 -0.80
H 1.69 1.27 -0.35

18
CC(C)C[C@H](F)C#N conformer 3, 2.86 kJ/mol
C -0.35 0.59 1.94
C 0.19 0.04 0.63
C 0.20 -1.49 0.66
C -0.62 0.61 -0.53
C -0.14 0.27 -1.93
F -0.39 -1.05 -2.25
C 1.31 0.52 -2.09
N 2.44 0.74 -2.20
H 0.24 0.23 2.78
H -0.33 1.68 1.95
H -1.38 0.27 2.09
H 1.23 0.38 0.51
H 0.66 -1.92 -0.23
H 0.74 -1.84 1.53
H -0.83 -1.87 0.72
H -1.66 0.27 -0.47
H -0.63 1.70 -0.46
H -0.67 0.88 -2.66

18
CC(C)C[C@H](F)C#N conformer 4, 4.35 kJ/mol
C 0.82 -1.57 1.13
C -0.12 -0.46 0.68
C -1.42 -1.05 0.15
C 0.60 0.42 -0.34
C -0.16 1.67 -0.76
F -1.22 1.35 -1.60
C 0.72 2.60 -1.48
N 1.44 3.32 -2.02
H 1.07 -2.21 0.28
H 0.35 -2.19 1.89
H 1.75 -1.17 1.54
H -0.35 0.16 1.55
H -1.24 -1.63 -0.75
H -1.86 -1.72 0.89
H -2.16 -0.29 -0.09
H 0.83 -0.15 -1.25
H 1.55 0.75 0.08
H -0.58 2.18 0.11

CN[C@H]1CC[C@@]2(Cl)N[C@H](OC)C[C@H]12:

- 1: C1-N2-C3-C4 170°; N8-C9-O10-C11 169°, 0.00
- 2: C1-N2-C3-C4 72°; N8-C9-O10-C11 169°, 1.19
- 3: C1-N2-C3-C4 73°; N8-C9-O10-C11 76°, 1.32
- 4: C1-N2-C3-C4 178°; N8-C9-O10-C11 76°, 3.16
- 5: C1-N2-C3-C4 171°; N8-C9-O10-C11 -67°, 5.25

CN[C@H]1CC[C@@]2(Cl)N[C@H](OC)C[C@@H]12:

- 1: C1-N2-C3-C4 171°; N8-C9-O10-C11 64°, 0.00
- 2: C1-N2-C3-C4 179°; N8-C9-O10-C11 64°, 2.39
- 3: C1-N2-C3-C4 69°; N8-C9-O10-C11 64°, 2.74
- 4: C1-N2-C3-C4 171°; N8-C9-O10-C11 165°, 6.19
- 5: C1-N2-C3-C4 69°; N8-C9-O10-C11 164°, 9.25